Calculated bond dissociation enthalpies (gas phase, 298.15 K, some bonds left out, machine-learned potential, ±0.4 kcal/mol):

**O=NCCB(O)O**

| bond | radicals formed | bond dissociation enthalpy (kcal/mol) |
| --- | --- | --- |
| C-N | [N]=O + [CH2]CB(O)O | 40.6 |
| C-C | [CH2]N=O + [CH2]B(O)O | 57.4 |
| C-H | O=N[CH]CB(O)O + [H] | 67.9 |
| C-H | O=NC[CH]B(O)O + [H] | 95.5 |
| C-B | [CH2]CN=O + O[B]O | 103.9 |
| O-H | [O]B(O)CCN=O + [H] | 114.6 |
| B-O | O=NCC[B]O + [OH] | 150.7 |

**FN1CCC(Cl)C1**

| bond | radicals formed | bond dissociation enthalpy (kcal/mol) |
| --- | --- | --- |
| F-N | [F] + ClC1CC[N]C1 | 68.2 |
| C-Cl | FN1C[CH]CC1 + [Cl] | 82.5 |
| C-H | FN1CC[C](Cl)C1 + [H] | 96.4 |
| C-H | FN1C[CH]C(Cl)C1 + [H] | 98.2 |